Calculated isomers (gas phase, 298.15 K):

C5H7NO7 (±0.6 kcal/mol):

isomer	relative enthalpy (kcal/mol)
COC(=O)COC(=O)OC[N+](=O)[O-]	3.7
CC(=O)O[C@H](O)C(=O)OC[N+](=O)[O-]	0.0

C11H17N5O2 (±0.8 kcal/mol):

isomer	relative enthalpy (kcal/mol)
C[C@](CC(=O)Nc1cccnn1)(NN)C1COC1	44.6
CN(c1nncc(/C=N\O)n1)[C@H]1CCCC[C@@H]1O	43.1
CCN(C)[C@]1(C(C)=O)C[C@H]1NC(=O)c1cnn[nH]1	23.9
NC[C@]12COCC[C@H]1C[C@H]2NC(=O)n1cncn1	0.0

C14H19NO3 (±0.3 kcal/mol):

isomer	relative enthalpy (kcal/mol)
CO[C@H]1CC[C@H](Oc2ccccc2C(N)=O)[C@@H]1C	1.3
CO[C@H]1CC[C@H](Oc2ccccc2C(N)=O)[C@H]1C	1.0
CO[C@H]1CC[C@@H](Oc2ccccc2C(N)=O)[C@@H]1C	0.2
CO[C@H]1CC[C@@H](Oc2ccccc2C(N)=O)[C@H]1C	0.0